Bond dissociation enthalpies (calculated, isolated molecules, 298.15 K, from a machine-learned potential, ±0.6 kcal/mol):

CC(C)c1cnc2cccc(F)c2c1NCc1ccccc1

bond  radicals formed                                              bond dissociation enthalpy (kcal/mol)
C-C   methyl radical, [CH3] + C[CH]c1cnc2cccc(F)c2c1NCc1ccccc1     75.4
C-C   isopropyl radical, C[CH]C + Fc1cccc2nc[c]c(NCc3ccccc3)c12    96.4
C-F   CC(C)c1cnc2ccc[c]c2c1NCc1ccccc1 + fluorine atom, [F]         122.7
C-N   CC(C)c1[c]c2c(F)cccc2nc1 + [NH]Cc1ccccc1                     98.4
C-N   CC(C)c1cnc2cccc(F)c2c1[NH] + benzyl radical, [CH2]c1ccccc1   58.4
C-C   [CH2]Nc1c(C(C)C)cnc2cccc(F)c12 + phenyl radical, [c]1ccccc1  95.0
C-H   [CH2]C(C)c1cnc2cccc(F)c2c1NCc1ccccc1 + hydrogen atom, [H]    101.2
C-H   C[C](C)c1cnc2cccc(F)c2c1NCc1ccccc1 + hydrogen atom, [H]      87.3
C-H   CC(C)c1[c]nc2cccc(F)c2c1NCc1ccccc1 + hydrogen atom, [H]      104.8
C-H   CC(C)c1cnc2[c]ccc(F)c2c1NCc1ccccc1 + hydrogen atom, [H]      115.6
C-H   CC(C)c1cnc2c[c]cc(F)c2c1NCc1ccccc1 + hydrogen atom, [H]      113.3
C-H   CC(C)c1cnc2cc[c]c(F)c2c1NCc1ccccc1 + hydrogen atom, [H]      115.4
N-H   CC(C)c1cnc2cccc(F)c2c1[N]Cc1ccccc1 + hydrogen atom, [H]      92.1
C-H   CC(C)c1cnc2cccc(F)c2c1N[CH]c1ccccc1 + hydrogen atom, [H]     80.1
C-H   CC(C)c1cnc2cccc(F)c2c1NCc1[c]cccc1 + hydrogen atom, [H]      112.6
C-H   CC(C)c1cnc2cccc(F)c2c1NCc1c[c]ccc1 + hydrogen atom, [H]      112.6
C-H   CC(C)c1cnc2cccc(F)c2c1NCc1cc[c]cc1 + hydrogen atom, [H]      112.9

CN(C)CC#CC[N+](=O)[O-]

bond  radicals formed                                  bond dissociation enthalpy (kcal/mol)
C-N   methyl radical, [CH3] + C[N]CC#CC[N+](=O)[O-]    80.7
C-N   C[N]C + [CH2]C#CC[N+](=O)[O-]                    69.1
C-C   [CH2]N(C)C + [C]#CC[N+](=O)[O-]                  118.8
C-C   [C]#CCN(C)C + [CH2][N+](=O)[O-]                  120.5
C-H   [CH2]N(C)CC#CC[N+](=O)[O-] + hydrogen atom, [H]  93.5
C-H   CN(C)[CH]C#CC[N+](=O)[O-] + hydrogen atom, [H]   80.3
C-H   CN(C)CC#C[CH][N+](=O)[O-] + hydrogen atom, [H]   86.2
C-N   [CH2]C#CCN(C)C + O=[N+][O-]                      46.3